Calculated proton affinities of O=C=NCC(F)(F)F (isolated molecules, 298.15 K, from a machine-learned potential, ±0.5 kcal/mol)

{"ion_formed": "O=C=[NH+]CC(F)(F)F", "atom": "N", "proton_affinity_kcal_per_mol": 174.3}
{"ion_formed": "[OH+]=C=NCC(F)(F)F", "atom": "O", "proton_affinity_kcal_per_mol": 162.9}